## Bond strengths, computed (isolated molecules, 298.15 K, some bonds left out, from a machine-learned potential, ±1.9 kJ/mol)

### CC(C)C(Cc1ccncc1)=NO

bond	radicals formed	bond dissociation enthalpy (kJ/mol)
C-C	methyl radical, [CH3] + C[CH]C(Cc1ccncc1)=NO	317
C-C	isopropyl radical, C[CH]C + ON=[C]Cc1ccncc1	401
C-C	CC(C)[C]=NO + [CH2]c1ccncc1	355
C-C	[CH2]C(=NO)C(C)C + [c]1ccncc1	379
N-O	CC(C)C(=[N])Cc1ccncc1 + hydroxyl radical, [OH]	258
C-H	[CH2]C(C)C(Cc1ccncc1)=NO + hydrogen atom, [H]	426
C-H	CC(C)C([CH]c1ccncc1)=NO + hydrogen atom, [H]	350
C-H	CC(C)C(Cc1[c]cncc1)=NO + hydrogen atom, [H]	473
C-H	CC(C)C(Cc1c[c]ncc1)=NO + hydrogen atom, [H]	449
O-H	CC(C)C(Cc1ccncc1)=N[O] + hydrogen atom, [H]	355

### CC(C)CC(=NO)N(C)C

bond	radicals formed	bond dissociation enthalpy (kJ/mol)
C-C	methyl radical, [CH3] + C[CH]CC(=NO)N(C)C	372
C-C	isopropyl radical, C[CH]C + [CH2]C(=NO)N(C)C	328
C-C	[CH2]C(C)C + CN(C)[C]=NO	400
N-O	CC(C)CC(=[N])N(C)C + hydroxyl radical, [OH]	256
C-N	CC(C)C[C]=NO + C[N]C	378
C-N	C[N]C(CC(C)C)=NO + methyl radical, [CH3]	279
C-H	[CH2]C(C)CC(=NO)N(C)C + hydrogen atom, [H]	427
C-H	C[C](C)CC(=NO)N(C)C + hydrogen atom, [H]	407
C-H	CC(C)[CH]C(=NO)N(C)C + hydrogen atom, [H]	377
O-H	CC(C)CC(=N[O])N(C)C + hydrogen atom, [H]	361
C-H	[CH2]N(C)C(CC(C)C)=NO + hydrogen atom, [H]	381

### CC(C)CC(CCO)=NO

bond	radicals formed	bond dissociation enthalpy (kJ/mol)
C-C	methyl radical, [CH3] + C[CH]CC(CCO)=NO	372
C-C	isopropyl radical, C[CH]C + [CH2]C(CCO)=NO	320
C-C	[CH2]C(C)C + OCC[C]=NO	404
C-C	CC(C)C[C]=NO + [CH2]CO	410
C-C	[CH2]C(CC(C)C)=NO + [CH2]O	316
C-O	[CH2]CC(CC(C)C)=NO + hydroxyl radical, [OH]	403
N-O	CC(C)CC(=[N])CCO + hydroxyl radical, [OH]	262
C-H	[CH2]C(C)CC(CCO)=NO + hydrogen atom, [H]	426
C-H	C[C](C)CC(CCO)=NO + hydrogen atom, [H]	410
C-H	CC(C)[CH]C(CCO)=NO + hydrogen atom, [H]	373
C-H	CC(C)CC([CH]CO)=NO + hydrogen atom, [H]	370
C-H	CC(C)CC(C[CH]O)=NO + hydrogen atom, [H]	392
O-H	CC(C)CC(CC[O])=NO + hydrogen atom, [H]	446
O-H	CC(C)CC(CCO)=N[O] + hydrogen atom, [H]	359

### CC(CCO)=NO

bond	radicals formed	bond dissociation enthalpy (kJ/mol)
C-C	methyl radical, [CH3] + OCC[C]=NO	407
C-C	C[C]=NO + [CH2]CO	412
C-C	[CH2]C(C)=NO + [CH2]O	315
C-O	[CH2]CC(C)=NO + hydroxyl radical, [OH]	405
N-O	CC(=[N])CCO + hydroxyl radical, [OH]	260
C-H	[CH2]C(CCO)=NO + hydrogen atom, [H]	380
C-H	CC([CH]CO)=NO + hydrogen atom, [H]	370
C-H	CC(C[CH]O)=NO + hydrogen atom, [H]	395
O-H	CC(CC[O])=NO + hydrogen atom, [H]	446
O-H	CC(CCO)=N[O] + hydrogen atom, [H]	363

### CC(CCl)=NO

bond	radicals formed	bond dissociation enthalpy (kJ/mol)
C-C	methyl radical, [CH3] + ON=[C]CCl	421
C-C	C[C]=NO + [CH2]Cl	393
C-Cl	[CH2]C(C)=NO + chlorine atom, [Cl]	294
N-O	CC(=[N])CCl + hydroxyl radical, [OH]	265
C-H	[CH2]C(CCl)=NO + hydrogen atom, [H]	379
C-H	CC([CH]Cl)=NO + hydrogen atom, [H]	362
O-H	CC(CCl)=N[O] + hydrogen atom, [H]	358

### CC(CN)=NO

bond	radicals formed	bond dissociation enthalpy (kJ/mol)
C-C	methyl radical, [CH3] + NC[C]=NO	407
C-C	C[C]=NO + [CH2]N	373
C-N	[CH2]C(C)=NO + amino radical, [NH2]	303
N-O	CC(=[N])CN + hydroxyl radical, [OH]	259
C-H	[CH2]C(CN)=NO + hydrogen atom, [H]	375
C-H	CC([CH]N)=NO + hydrogen atom, [H]	324
N-H	CC(C[NH])=NO + hydrogen atom, [H]	421
O-H	CC(CN)=N[O] + hydrogen atom, [H]	356

### CC(CO)=NO

bond	radicals formed	bond dissociation enthalpy (kJ/mol)
C-C	methyl radical, [CH3] + OC[C]=NO	417
C-C	C[C]=NO + [CH2]O	392
C-O	[CH2]C(C)=NO + hydroxyl radical, [OH]	341
N-O	CC(=[N])CO + hydroxyl radical, [OH]	266
C-H	[CH2]C(CO)=NO + hydrogen atom, [H]	378
C-H	CC([CH]O)=NO + hydrogen atom, [H]	333
O-H	CC(C[O])=NO + hydrogen atom, [H]	447
O-H	CC(CO)=N[O] + hydrogen atom, [H]	362

### CC(CP(C)C)=NO

bond	radicals formed	bond dissociation enthalpy (kJ/mol)
C-C	methyl radical, [CH3] + CP(C)C[C]=NO	407
C-C	C[C]=NO + [CH2]P(C)C	387
C-P	[CH2]C(C)=NO + C[P]C	255
C-P	C[P]CC(C)=NO + methyl radical, [CH3]	310
N-O	CC(=[N])CP(C)C + hydroxyl radical, [OH]	260
C-H	[CH2]C(CP(C)C)=NO + hydrogen atom, [H]	378
C-H	CC([CH]P(C)C)=NO + hydrogen atom, [H]	364
C-H	[CH2]P(C)CC(C)=NO + hydrogen atom, [H]	408
O-H	CC(CP(C)C)=N[O] + hydrogen atom, [H]	356